# Isomers, computed (gas phase, 298.15 K)

## C9H16O2S (±2 kJ/mol)

isomer: relative enthalpy (kJ/mol)
CS(=O)(=O)[C@H]1C[C@H]2CCC[C@H]2C1: 0
COC(=O)[C@@H]1CCCCSCC1: 1
OCCCOC(=S)CC1CCC1: 130

## C14H16O (±1 kJ/mol)

C(=C/[C@@H]1C[C@H]1C1CC1)/Oc1ccccc1: 0
C(=C\[C@@H]1C[C@H]1C1CC1)/Oc1ccccc1: 3
C(=C/[C@@H]1C[C@@H]1C1CC1)/Oc1ccccc1: 3
C(=C\[C@@H]1C[C@@H]1C1CC1)/Oc1ccccc1: 6

## C8H12N4OS (±1 kJ/mol)

CO[C@@H]1S[C@@H]2CCN[C@@H]2c2n[nH]nc21: 0
CO[C@@H]1S[C@H]2CCN[C@H]2c2n[nH]nc21: 5
CO[C@@H]1S[C@H]2CCN[C@@H]2c2n[nH]nc21: 20
CO[C@@H]1S[C@@H]2CCN[C@H]2c2n[nH]nc21: 26